**Reaction enthalpies from bond strengths (computed, gas phase, 298.15 K, bond dissociation enthalpies in kJ/mol, from a machine-learned potential, ±2 kJ/mol)**

CN(C)c1coc(CN)n1 + hydrogen bromide, Br → NCBr + CN(C)c1cocn1: ΔH 21.9 kJ/mol
  broken: C-C in CN(C)c1coc(CN)n1 438.0, Br-H in hydrogen bromide, Br 364.7
  formed: C-Br in NCBr 285.1, C-H in CN(C)c1cocn1 495.7